# Conformers, computed (gas phase, atoms numbered as in the SMILES, hydrogens last, machine-learned potential, ±0.1 kcal/mol)

## CC(=O)[C@H](N)[C@@]1(CS[C@]2(C)CCCO2)CCCN1

conformer,shape,ΔE (kcal/mol)
1,C1-C2-C4-N5 -133°; C2-C4-N5-H23 -45°; C2-C4-C6-C7 -59°; C4-C6-C7-S8 -62°; C6-C7-S8-C9 -137°,0.00
2,C1-C2-C4-N5 -141°; C2-C4-N5-H23 78°; C2-C4-C6-C7 69°; C4-C6-C7-S8 -172°; C6-C7-S8-C9 123°,2.09
3,C1-C2-C4-N5 25°; C2-C4-N5-H23 166°; C2-C4-C6-C7 55°; C4-C6-C7-S8 66°; C6-C7-S8-C9 -167°; hydrogen bond N18-H···O3 2.11 Å,3.04
4,C1-C2-C4-N5 -83°; C2-C4-N5-H23 68°; C2-C4-C6-C7 -50°; C4-C6-C7-S8 -33°; C6-C7-S8-C9 -68°,3.83
5,C1-C2-C4-N5 -142°; C2-C4-N5-H23 75°; C2-C4-C6-C7 -61°; C4-C6-C7-S8 -49°; C6-C7-S8-C9 -82°; hydrogen bond N18-H···N5 2.19 Å,3.90

## CC(=O)[C@H](N)[C@@]1(CS[C@@]2(C)CCCO2)CCCN1

conformer,shape,ΔE (kcal/mol)
1,C1-C2-C4-N5 36°; C2-C4-N5-H23 53°; C2-C4-C6-C7 -166°; C4-C6-C7-S8 -174°; C6-C7-S8-C9 109°; hydrogen bond N18-H···O14 2.12 Å,0.00
2,C1-C2-C4-N5 -43°; C2-C4-N5-H23 177°; C2-C4-C6-C7 -70°; C4-C6-C7-S8 -178°; C6-C7-S8-C9 155°,2.74
3,C1-C2-C4-N5 -138°; C2-C4-N5-H23 -32°; C2-C4-C6-C7 -58°; C4-C6-C7-S8 -64°; C6-C7-S8-C9 -175°; hydrogen bond N18-H···N5 2.25 Å,3.15
4,C1-C2-C4-N5 -137°; C2-C4-N5-H23 76°; C2-C4-C6-C7 72°; C4-C6-C7-S8 -173°; C6-C7-S8-C9 174°,3.22
5,C1-C2-C4-N5 -172°; C2-C4-N5-H23 -6°; C2-C4-C6-C7 -79°; C4-C6-C7-S8 -33°; C6-C7-S8-C9 -63°; hydrogen bond N5-H···O3 2.08 Å; hydrogen bond N18-H···N5 2.07 Å,5.31

## Oc1cnc(OC[C@]23CC[C@H](C[C@H]4CCNCN4)[C@@H]2CN3)o1

conformer,shape,ΔE (kcal/mol)
1,H23-O1-C2-C3 130°; N4-C5-O6-C7 -3°; C5-O6-C7-C8 -177°; O6-C7-C8-C9 161°; C10-C11-C12-C13 69°; C12 on C13 axial,0.00
2,H23-O1-C2-C3 -132°; N4-C5-O6-C7 7°; C5-O6-C7-C8 -102°; O6-C7-C8-C9 -75°; C10-C11-C12-C13 156°,2.53
3,H23-O1-C2-C3 -132°; N4-C5-O6-C7 -1°; C5-O6-C7-C8 177°; O6-C7-C8-C9 -87°; C10-C11-C12-C13 83°,2.58
4,H23-O1-C2-C3 -134°; N4-C5-O6-C7 7°; C5-O6-C7-C8 -103°; O6-C7-C8-C9 -76°; C10-C11-C12-C13 163°,2.83
5,H23-O1-C2-C3 -3°; N4-C5-O6-C7 1°; C5-O6-C7-C8 -167°; O6-C7-C8-C9 156°; C10-C11-C12-C13 -171°,3.59

## Oc1cnc(OC[C@]23CC[C@@H](C[C@@H]4CCNCN4)[C@H]2CN3)o1

conformer,shape,ΔE (kcal/mol)
1,H23-O1-C2-C3 132°; N4-C5-O6-C7 -1°; C5-O6-C7-C8 -176°; O6-C7-C8-C9 -57°; C10-C11-C12-C13 -78°; C12 on C13 equatorial,0.00
2,H23-O1-C2-C3 -3°; N4-C5-O6-C7 1°; C5-O6-C7-C8 178°; O6-C7-C8-C9 60°; C10-C11-C12-C13 -176°; C12 on C13 equatorial,0.32
3,H23-O1-C2-C3 -3°; N4-C5-O6-C7 -125°; C5-O6-C7-C8 67°; O6-C7-C8-C9 51°; C10-C11-C12-C13 -62°; C12 on C13 equatorial,1.02
4,H23-O1-C2-C3 127°; N4-C5-O6-C7 0°; C5-O6-C7-C8 178°; O6-C7-C8-C9 59°; C10-C11-C12-C13 -66°; C12 on C13 equatorial,1.15
5,H23-O1-C2-C3 1°; N4-C5-O6-C7 0°; C5-O6-C7-C8 180°; O6-C7-C8-C9 55°; C10-C11-C12-C13 -60°; C12 on C13 equatorial,4.63